Calculated electron affinities of radicals (isolated molecules, 298.15 K, machine-learned potential, ±2 kJ/mol):

| radical | anion | electron affinity (kJ/mol) |
| --- | --- | --- |
| N#CCCOP([O])(=O)O | N#CCCOP(=O)([O-])O | 463.8 |